**Reaction enthalpies from bond strengths, computed (isolated molecules, 298.15 K, bond dissociation enthalpies in kcal/mol, ±0.5 kcal/mol)**

Nc1nnc(C(=O)O)s1 + CCl -> Cc1nnc(N)s1 + O=C(O)Cl: ΔH -1.3 kcal/mol
  broken: C-C in Nc1nnc(C(=O)O)s1 105.7, C-Cl in CCl 83.6
  formed: C-C in Cc1nnc(N)s1 106.5, C-Cl in O=C(O)Cl 84.1